Calculated enthalpies of homolysis (isolated molecules, 298.15 K, from a machine-learned potential, ±2 kJ/mol):

CC(=O)Oc1cccnc1-c1ccccc1:

bond	radicals formed	enthalpy of homolysis (kJ/mol)
C-C	methyl radical, [CH3] + O=[C]Oc1cccnc1-c1ccccc1	396
C-O	acetyl radical, C[C]=O + [O]c1cccnc1-c1ccccc1	314
C-O	CC([O])=O + [c]1cccnc1-c1ccccc1	408
C-C	CC(=O)Oc1[c]nccc1 + phenyl radical, [c]1ccccc1	479
C-H	[CH2]C(=O)Oc1cccnc1-c1ccccc1 + hydrogen atom, [H]	414
C-H	CC(=O)Oc1[c]ccnc1-c1ccccc1 + hydrogen atom, [H]	478
C-H	CC(=O)Oc1c[c]cnc1-c1ccccc1 + hydrogen atom, [H]	475
C-H	CC(=O)Oc1cc[c]nc1-c1ccccc1 + hydrogen atom, [H]	451
C-H	CC(=O)Oc1cccnc1-c1[c]cccc1 + hydrogen atom, [H]	468
C-H	CC(=O)Oc1cccnc1-c1c[c]ccc1 + hydrogen atom, [H]	471
C-H	CC(=O)Oc1cccnc1-c1cc[c]cc1 + hydrogen atom, [H]	472

CC(=O)CNC(=O)CC#N:

bond	radicals formed	enthalpy of homolysis (kJ/mol)
C-C	methyl radical, [CH3] + N#CCC(=O)NC[C]=O	365
C-C	acetyl radical, C[C]=O + [CH2]NC(=O)CC#N	326
C-N	[CH2]C(C)=O + N#CCC([NH])=O	395
C-N	CC(=O)C[NH] + N#CC[C]=O	424
C-C	CC(=O)CN[C]=O + [CH2]C#N	336
C-C	[CH2]C(=O)NCC(C)=O + [C]#N	484
C-H	[CH2]C(=O)CNC(=O)CC#N + hydrogen atom, [H]	403
C-H	CC(=O)[CH]NC(=O)CC#N + hydrogen atom, [H]	349
N-H	CC(=O)C[N]C(=O)CC#N + hydrogen atom, [H]	469
C-H	CC(=O)CNC(=O)[CH]C#N + hydrogen atom, [H]	382

CC(=N)C(F)(F)F:

bond	radicals formed	enthalpy of homolysis (kJ/mol)
C-C	methyl radical, [CH3] + N=[C]C(F)(F)F	395
C-C	C[C]=N + F[C](F)F	390
C-F	CC(=N)[C](F)F + fluorine atom, [F]	496
C-H	[CH2]C(=N)C(F)(F)F + hydrogen atom, [H]	390
N-H	CC(=[N])C(F)(F)F + hydrogen atom, [H]	392

CC(=NO)C1CO1:

bond	radicals formed	enthalpy of homolysis (kJ/mol)
C-C	methyl radical, [CH3] + ON=[C]C1CO1	417
N-O	CC(=[N])C1CO1 + hydroxyl radical, [OH]	261
C-C	C[C]=NO + [CH]1CO1	424
C-H	[CH2]C(=NO)C1CO1 + hydrogen atom, [H]	372
O-H	CC(=N[O])C1CO1 + hydrogen atom, [H]	356
C-H	CC(=NO)[C]1CO1 + hydrogen atom, [H]	396
C-H	CC(=NO)C1[CH]O1 + hydrogen atom, [H]	435

O=C(O)COC(=O)C[N+](=O)[O-]:

bond	radicals formed	enthalpy of homolysis (kJ/mol)
C-O	O=[C]COC(=O)C[N+](=O)[O-] + hydroxyl radical, [OH]	460
C-C	O=[C]O + [CH2]OC(=O)C[N+](=O)[O-]	378
C-O	[CH2]C(=O)O + [O]C(=O)C[N+](=O)[O-]	360
C-O	[O]CC(=O)O + O=[C]C[N+](=O)[O-]	422
C-C	O=[C]OCC(=O)O + [CH2][N+](=O)[O-]	375
O-H	[O]C(=O)COC(=O)C[N+](=O)[O-] + hydrogen atom, [H]	471
C-H	O=C(O)[CH]OC(=O)C[N+](=O)[O-] + hydrogen atom, [H]	396
C-H	O=C(O)COC(=O)[CH][N+](=O)[O-] + hydrogen atom, [H]	415
C-N	[CH2]C(=O)OCC(=O)O + O=[N+][O-]	215

NC1C=CCC=C1:

bond	radicals formed	enthalpy of homolysis (kJ/mol)
C-N	amino radical, [NH2] + [CH]1C=CCC=C1	260
N-H	[NH]C1C=CCC=C1 + hydrogen atom, [H]	424
C-H	N[C]1C=CCC=C1 + hydrogen atom, [H]	294
C-H	NC1[C]=CCC=C1 + hydrogen atom, [H]	460
C-H	NC1C=[C]CC=C1 + hydrogen atom, [H]	457
C-H	NC1C=C[CH]C=C1 + hydrogen atom, [H]	318